Conformers, calculated (isolated molecules, atoms numbered as in the SMILES, hydrogens last, ±0.4 kJ/mol)

CP(C)[C@]1(CS(N)(=O)=O)CCCCC[C@@H]1/N=N/c1csnn1:

| conformer | shape | energy above the lowest (kJ/mol) |
| --- | --- | --- |
| 1 | C1-P2-C4-C5 179°; P2-C4-C5-S6 79°; C4-C5-S6-N7 -56°; C5-S6-N7-H31 53°; C14-C15-N16-N17 5°; hydrogen bond N7-H···N16 2.22 Å | 0.0 |
| 2 | C1-P2-C4-C5 91°; P2-C4-C5-S6 -59°; C4-C5-S6-N7 -174°; C5-S6-N7-H31 -116°; C14-C15-N16-N17 126° | 2.2 |
| 3 | C1-P2-C4-C5 -16°; P2-C4-C5-S6 -82°; C4-C5-S6-N7 177°; C5-S6-N7-H31 120°; C14-C15-N16-N17 12° | 10.6 |
| 4 | C1-P2-C4-C5 -159°; P2-C4-C5-S6 -60°; C4-C5-S6-N7 63°; C5-S6-N7-H31 72°; C14-C15-N16-N17 124° | 11.3 |
| 5 | C1-P2-C4-C5 149°; P2-C4-C5-S6 167°; C4-C5-S6-N7 -74°; C5-S6-N7-H31 -113°; C14-C15-N16-N17 85° | 14.5 |

CP(C)[C@]1(Cl)C[C@H]2[C@H](S)SCO[C@H]21:

| conformer | shape | energy above the lowest (kJ/mol) |
| --- | --- | --- |
| 1 | C1-P2-C4-Cl5 51°; C7-C8-S9-H24 -63° | 0.0 |
| 2 | C1-P2-C4-Cl5 53°; C7-C8-S9-H24 -59° | 0.1 |
| 3 | C1-P2-C4-Cl5 -177°; C7-C8-S9-H24 -59° | 0.8 |
| 4 | C1-P2-C4-Cl5 -50°; C7-C8-S9-H24 170° | 1.5 |
| 5 | C1-P2-C4-Cl5 -74°; C7-C8-S9-H24 171° | 1.8 |

CP(C)[C@]1(Cl)C[C@H]2[C@@H](S)SCO[C@H]21:

| conformer | shape | energy above the lowest (kJ/mol) |
| --- | --- | --- |
| 1 | C1-P2-C4-Cl5 53°; C7-C8-S9-H24 64° | 0.0 |
| 2 | C1-P2-C4-Cl5 53°; C7-C8-S9-H24 -178° | 3.2 |
| 3 | C1-P2-C4-Cl5 52°; C7-C8-S9-H24 -66° | 7.5 |
| 4 | C1-P2-C4-Cl5 53°; C7-C8-S9-H24 68° | 12.9 |
| 5 | C1-P2-C4-Cl5 -171°; C7-C8-S9-H24 64° | 13.7 |

CP(C)[C@]1(Cl)C[C@H]2[C@@H](S)SCO[C@@H]21:

| conformer | shape | energy above the lowest (kJ/mol) |
| --- | --- | --- |
| 1 | C1-P2-C4-Cl5 -53°; C7-C8-S9-H24 174°; C6 on C7 equatorial; S9 on C8 axial; C4 on C13 equatorial | 0.0 |
| 2 | C1-P2-C4-Cl5 53°; C7-C8-S9-H24 67° | 6.5 |
| 3 | C1-P2-C4-Cl5 52°; C7-C8-S9-H24 169° | 11.0 |
| 4 | C1-P2-C4-Cl5 -169°; C7-C8-S9-H24 175°; C6 on C7 equatorial; S9 on C8 axial; C4 on C13 equatorial | 13.5 |
| 5 | C1-P2-C4-Cl5 -68°; C7-C8-S9-H24 -59°; C6 on C7 equatorial; S9 on C8 axial; C4 on C13 equatorial | 13.9 |

CP(C)[C@]1(Cl)C[C@@H]2[C@H](S)SCO[C@H]21:

| conformer | shape | energy above the lowest (kJ/mol) |
| --- | --- | --- |
| 1 | C1-P2-C4-Cl5 51°; C7-C8-S9-H24 -172°; C6 on C7 equatorial; S9 on C8 axial; C4 on C13 equatorial | 0.0 |
| 2 | C1-P2-C4-Cl5 50°; C7-C8-S9-H24 58°; C6 on C7 equatorial; S9 on C8 axial; C4 on C13 equatorial | 0.9 |
| 3 | C1-P2-C4-Cl5 -72°; C7-C8-S9-H24 -169°; C6 on C7 equatorial; S9 on C8 axial; C4 on C13 equatorial | 4.8 |
| 4 | C1-P2-C4-Cl5 51°; C7-C8-S9-H24 -67° | 5.7 |
| 5 | C1-P2-C4-Cl5 -173°; C7-C8-S9-H24 61°; C6 on C7 equatorial; S9 on C8 axial; C4 on C13 equatorial | 5.8 |

CP(C)[C@]1(Cl)CCCNC1:

| conformer | shape | energy above the lowest (kJ/mol) |
| --- | --- | --- |
| 1 | C1-P2-C4-Cl5 -51°; P2 on C4 equatorial; Cl5 on C4 axial | 0.0 |
| 2 | C1-P2-C4-Cl5 -47°; P2 on C4 axial; Cl5 on C4 equatorial | 4.0 |
| 3 | C1-P2-C4-Cl5 -173°; P2 on C4 equatorial; Cl5 on C4 axial | 7.9 |
| 4 | C1-P2-C4-Cl5 73°; P2 on C4 equatorial; Cl5 on C4 axial | 8.0 |
| 5 | C1-P2-C4-Cl5 -162°; P2 on C4 axial; Cl5 on C4 equatorial | 22.1 |